Bond lengths and angles, calculated (gas phase, atoms numbered as in the SMILES, hydrogens last):

C=C(C(=O)[C@H]1CC[C@@H](C)C1)n1cc(N)nc1[C@@H](OCC#N)C(N)=O

| bond | length (Å) |
| --- | --- |
| C1=C2 | 1.337 |
| C2-C3 | 1.502 |
| C3=O4 | 1.213 |
| C3-C5 | 1.512 |
| C5-C6 | 1.557 |
| C6-C7 | 1.530 |
| C7-C8 | 1.530 |
| C8-C9 | 1.524 |
| C8-C10 | 1.535 |
| C2-N11 | 1.418 |
| N11:C12 | 1.385 |
| C12:C13 | 1.370 |
| C13-N14 | 1.394 |
| C13:N15 | 1.367 |
| N15:C16 | 1.318 |
| C16-C17 | 1.493 |
| C17-O18 | 1.426 |
| O18-C19 | 1.408 |
| C19-C20 | 1.477 |
| C20#N21 | 1.156 |
| C17-C22 | 1.524 |
| C22-N23 | 1.343 |
| C22=O24 | 1.217 |
| C10-C5 | 1.543 |
| C16:N11 | 1.361 |
| C1-H25 | 1.078 |
| C1-H26 | 1.082 |
| C5-H27 | 1.089 |
| C6-H28 | 1.089 |
| C6-H29 | 1.092 |
| C7-H30 | 1.090 |
| C7-H31 | 1.092 |
| C8-H32 | 1.091 |
| C9-H33 | 1.091 |
| C9-H34 | 1.089 |
| C9-H35 | 1.090 |
| C10-H36 | 1.090 |
| C10-H37 | 1.088 |
| C12-H38 | 1.073 |
| N14-H39 | 1.007 |
| N14-H40 | 1.008 |
| C17-H41 | 1.091 |
| C19-H42 | 1.092 |
| C19-H43 | 1.086 |
| N23-H44 | 1.003 |
| N23-H45 | 1.003 |

| angle | value (degrees) |
| --- | --- |
| C1-C2-C3 | 124.7 |
| C1-C2-N11 | 119.9 |
| C3-C2-N11 | 115.3 |
| C2-C3-O4 | 119.2 |
| C2-C3-C5 | 118.0 |
| O4-C3-C5 | 122.8 |
| C3-C5-C6 | 110.0 |
| C3-C5-C10 | 113.0 |
| C6-C5-C10 | 105.8 |
| C5-C6-C7 | 104.4 |
| C6-C7-C8 | 104.1 |
| C7-C8-C9 | 112.1 |
| C7-C8-C10 | 102.5 |
| C9-C8-C10 | 112.2 |

C/N=C(/Cc1ccc(N)cc1)OC

| bond | length (Å) |
| --- | --- |
| C1-N2 | 1.456 |
| N2=C3 | 1.267 |
| C3-C4 | 1.503 |
| C4-C5 | 1.513 |
| C5:C6 | 1.392 |
| C6:C7 | 1.390 |
| C7:C8 | 1.395 |
| C8-N9 | 1.398 |
| C8:C10 | 1.396 |
| C10:C11 | 1.387 |
| C3-O12 | 1.362 |
| O12-C13 | 1.423 |
| C11:C5 | 1.394 |
| C1-H14 | 1.086 |
| C1-H15 | 1.091 |
| C1-H16 | 1.092 |
| C4-H17 | 1.091 |
| C4-H18 | 1.088 |
| C6-H19 | 1.083 |
| C7-H20 | 1.082 |
| N9-H21 | 1.007 |
| N9-H22 | 1.006 |
| C10-H23 | 1.083 |
| C11-H24 | 1.083 |
| C13-H25 | 1.085 |
| C13-H26 | 1.090 |
| C13-H27 | 1.088 |

| angle | value (degrees) |
| --- | --- |
| C1-N2-C3 | 116.7 |
| N2-C3-C4 | 120.3 |
| N2-C3-O12 | 120.3 |
| C4-C3-O12 | 119.4 |
| C3-C4-C5 | 112.5 |
| C4-C5-C6 | 121.2 |
| C4-C5-C11 | 120.7 |
| C6-C5-C11 | 118.0 |
| C5-C6-C7 | 121.3 |
| C6-C7-C8 | 120.4 |
| C7-C8-N9 | 120.8 |
| C7-C8-C10 | 118.6 |
| N9-C8-C10 | 120.6 |
| C8-C10-C11 | 120.6 |

C=Cc1ccc(OCC)nc1/C(=C/C=C/c1nnc[nH]1)B(O)O

| bond | length (Å) |
| --- | --- |
| C1=C2 | 1.337 |
| C2-C3 | 1.470 |
| C3:C4 | 1.407 |
| C4:C5 | 1.372 |
| C5:C6 | 1.402 |
| C6-O7 | 1.343 |
| O7-C8 | 1.434 |
| C8-C9 | 1.513 |
| C6:N10 | 1.317 |
| N10:C11 | 1.359 |
| C11-C12 | 1.484 |
| C12=C13 | 1.357 |
| C13-C14 | 1.444 |
| C14=C15 | 1.347 |
| C15-C16 | 1.444 |
| C16:N17 | 1.315 |
| N17:N18 | 1.378 |
| N18:C19 | 1.306 |
| C19:N20 | 1.359 |
| C12-B21 | 1.580 |
| B21-O22 | 1.354 |
| B21-O23 | 1.370 |
| C11:C3 | 1.400 |
| N20:C16 | 1.366 |
| C1-H24 | 1.080 |
| C1-H25 | 1.082 |
| C2-H26 | 1.083 |
| C4-H27 | 1.081 |
| C5-H28 | 1.079 |
| C8-H29 | 1.087 |
| C8-H30 | 1.088 |
| C9-H31 | 1.088 |
| C9-H32 | 1.088 |
| C9-H33 | 1.089 |
| C13-H34 | 1.086 |
| C14-H35 | 1.081 |
| C15-H36 | 1.082 |
| C19-H37 | 1.075 |
| N20-H38 | 1.004 |
| O22-H39 | 0.977 |
| O23-H40 | 0.961 |

| angle | value (degrees) |
| --- | --- |
| C1-C2-C3 | 124.7 |
| C2-C3-C4 | 119.9 |
| C2-C3-C11 | 123.0 |
| C4-C3-C11 | 117.0 |
| C3-C4-C5 | 121.2 |
| C4-C5-C6 | 117.4 |
| C5-C6-O7 | 116.3 |
| C5-C6-N10 | 123.0 |
| O7-C6-N10 | 120.7 |
| C6-O7-C8 | 118.3 |
| O7-C8-C9 | 111.3 |
| C6-N10-C11 | 119.6 |
| N10-C11-C12 | 115.2 |
| N10-C11-C3 | 121.6 |

C=Cc1ccc(OCC)nc1/C(=C\C=C/c1nnc[nH]1)B(O)O

| bond | length (Å) |
| --- | --- |
| C1=C2 | 1.336 |
| C2-C3 | 1.468 |
| C3:C4 | 1.409 |
| C4:C5 | 1.371 |
| C5:C6 | 1.404 |
| C6-O7 | 1.341 |
| O7-C8 | 1.433 |
| C8-C9 | 1.507 |
| C6:N10 | 1.316 |
| N10:C11 | 1.361 |
| C11-C12 | 1.479 |
| C12=C13 | 1.355 |
| C13-C14 | 1.450 |
| C14=C15 | 1.348 |
| C15-C16 | 1.449 |
| C16:N17 | 1.317 |
| N17:N18 | 1.375 |
| N18:C19 | 1.307 |
| C19:N20 | 1.358 |
| C12-B21 | 1.575 |
| B21-O22 | 1.367 |
| B21-O23 | 1.354 |
| C11:C3 | 1.398 |
| N20:C16 | 1.368 |
| C1-H24 | 1.082 |
| C1-H25 | 1.080 |
| C2-H26 | 1.082 |
| C4-H27 | 1.081 |
| C5-H28 | 1.079 |
| C8-H29 | 1.091 |
| C8-H30 | 1.089 |
| C9-H31 | 1.088 |
| C9-H32 | 1.089 |
| C9-H33 | 1.088 |
| C13-H34 | 1.084 |
| C14-H35 | 1.082 |
| C15-H36 | 1.081 |
| C19-H37 | 1.075 |
| N20-H38 | 1.004 |
| O22-H39 | 0.960 |
| O23-H40 | 0.973 |

| angle | value (degrees) |
| --- | --- |
| C1-C2-C3 | 125.3 |
| C2-C3-C4 | 120.6 |
| C2-C3-C11 | 122.3 |
| C4-C3-C11 | 116.9 |
| C3-C4-C5 | 121.1 |
| C4-C5-C6 | 117.4 |
| C5-C6-O7 | 116.6 |
| C5-C6-N10 | 123.2 |
| O7-C6-N10 | 120.2 |
| C6-O7-C8 | 117.3 |
| O7-C8-C9 | 106.9 |
| C6-N10-C11 | 119.3 |
| N10-C11-C12 | 113.8 |
| N10-C11-C3 | 121.9 |

C=Cc1ccc(OCC)nc1/C(=C\C=C\c1nnc[nH]1)B(O)O

| bond | length (Å) |
| --- | --- |
| C1=C2 | 1.337 |
| C2-C3 | 1.467 |
| C3:C4 | 1.405 |
| C4:C5 | 1.373 |
| C5:C6 | 1.401 |
| C6-O7 | 1.342 |
| O7-C8 | 1.432 |
| C8-C9 | 1.507 |
| C6:N10 | 1.319 |
| N10:C11 | 1.357 |
| C11-C12 | 1.484 |
| C12=C13 | 1.351 |
| C13-C14 | 1.462 |
| C14=C15 | 1.341 |
| C15-C16 | 1.445 |
| C16:N17 | 1.315 |
| N17:N18 | 1.379 |
| N18:C19 | 1.305 |
| C19:N20 | 1.360 |
| C12-B21 | 1.576 |
| B21-O22 | 1.364 |
| B21-O23 | 1.356 |
| C11:C3 | 1.397 |
| N20:C16 | 1.366 |
| C1-H24 | 1.080 |
| C1-H25 | 1.082 |
| C2-H26 | 1.083 |
| C4-H27 | 1.081 |
| C5-H28 | 1.079 |
| C8-H29 | 1.091 |
| C8-H30 | 1.090 |
| C9-H31 | 1.088 |
| C9-H32 | 1.088 |
| C9-H33 | 1.089 |
| C13-H34 | 1.085 |
| C14-H35 | 1.086 |
| C15-H36 | 1.082 |
| C19-H37 | 1.075 |
| N20-H38 | 1.003 |
| O22-H39 | 0.960 |
| O23-H40 | 0.972 |

| angle | value (degrees) |
| --- | --- |
| C1-C2-C3 | 124.8 |
| C2-C3-C4 | 120.9 |
| C2-C3-C11 | 122.2 |
| C4-C3-C11 | 117.0 |
| C3-C4-C5 | 121.0 |
| C4-C5-C6 | 117.4 |
| C5-C6-O7 | 116.7 |
| C5-C6-N10 | 123.2 |
| O7-C6-N10 | 120.0 |
| C6-O7-C8 | 117.3 |
| O7-C8-C9 | 106.9 |
| C6-N10-C11 | 119.1 |
| N10-C11-C12 | 114.2 |
| N10-C11-C3 | 122.1 |

CO[C@H]1CCC[C@@H]1O

| bond | length (Å) |
| --- | --- |
| C1-O2 | 1.411 |
| O2-C3 | 1.410 |
| C3-C4 | 1.527 |
| C4-C5 | 1.549 |
| C5-C6 | 1.545 |
| C6-C7 | 1.516 |
| C7-O8 | 1.410 |
| C7-C3 | 1.515 |
| C1-H9 | 1.086 |
| C1-H10 | 1.093 |
| C1-H11 | 1.094 |
| C3-H12 | 1.099 |
| C4-H13 | 1.091 |
| C4-H14 | 1.088 |
| C5-H15 | 1.088 |
| C5-H16 | 1.088 |
| C6-H17 | 1.091 |
| C6-H18 | 1.087 |
| C7-H19 | 1.097 |
| O8-H20 | 0.960 |

| angle | value (degrees) |
| --- | --- |
| C1-O2-C3 | 112.6 |
| O2-C3-C4 | 116.0 |
| O2-C3-C7 | 109.1 |
| C4-C3-C7 | 103.0 |
| C3-C4-C5 | 104.2 |
| C4-C5-C6 | 106.1 |
| C5-C6-C7 | 104.2 |
| C6-C7-O8 | 111.5 |
| C6-C7-C3 | 102.8 |
| O8-C7-C3 | 114.0 |